Isomers of C11H15F2OP, computed (isolated molecules, 298.15 K, ±0.03 eV)

isomer	ΔH relative to the lowest isomer listed (eV)
CCOc1ccc(C(F)(F)P(C)C)cc1	0.205
CP(C)[C@@H](CO)c1cccc(C(F)F)c1	0.000